Acidities of N#Cc1cccnc1B(O)O (computed, gas phase, 298.15 K, ±0.5 kcal/mol)

ion formed,atom,deprotonation enthalpy (kcal/mol)
N#Cc1cccnc1B([O-])O,O,350.9